Conformers (calculated, isolated molecules, atoms numbered as in the SMILES, hydrogens last, from a machine-learned potential, ±0.4 kJ/mol)

**COC/C=C/C=N/[N+](=O)[O-]**

| conformer | shape | energy above the lowest (kJ/mol) |
| --- | --- | --- |
| 1 | C1-O2-C3-C4 -179°; O2-C3-C4-C5 1°; C4-C5-C6-N7 -179°; C6-N7-N8-O9 -151° | 0.00 |
| 2 | C1-O2-C3-C4 83°; O2-C3-C4-C5 8°; C4-C5-C6-N7 -180°; C6-N7-N8-O9 34° | 3.67 |
| 3 | C1-O2-C3-C4 176°; O2-C3-C4-C5 133°; C4-C5-C6-N7 -179°; C6-N7-N8-O9 -30° | 4.40 |
| 4 | C1-O2-C3-C4 71°; O2-C3-C4-C5 -131°; C4-C5-C6-N7 178°; C6-N7-N8-O9 -35° | 4.85 |
| 5 | C1-O2-C3-C4 180°; O2-C3-C4-C5 1°; C4-C5-C6-N7 5°; C6-N7-N8-O9 -150° | 9.87 |

**COC/C=C\C=N/[N+](=O)[O-]**

| conformer | shape | energy above the lowest (kJ/mol) |
| --- | --- | --- |
| 1 | C1-O2-C3-C4 179°; O2-C3-C4-C5 -1°; C4-C5-C6-N7 -179°; C6-N7-N8-O9 -93° | 0.00 |
| 2 | C1-O2-C3-C4 -76°; O2-C3-C4-C5 -20°; C4-C5-C6-N7 177°; C6-N7-N8-O9 -91° | 3.05 |
| 3 | C1-O2-C3-C4 -178°; O2-C3-C4-C5 -144°; C4-C5-C6-N7 -177°; C6-N7-N8-O9 -93° | 4.45 |
| 4 | C1-O2-C3-C4 73°; O2-C3-C4-C5 -124°; C4-C5-C6-N7 -180°; C6-N7-N8-O9 -92° | 5.00 |

**COC/C=C/C=N/c1ccc(OC)cc1**

| conformer | shape | energy above the lowest (kJ/mol) |
| --- | --- | --- |
| 1 | C1-O2-C3-C4 179°; O2-C3-C4-C5 -1°; C4-C5-C6-N7 179°; C6-N7-C8-C9 -41°; C10-C11-O12-C13 3° | 0.00 |
| 2 | C1-O2-C3-C4 -71°; O2-C3-C4-C5 125°; C4-C5-C6-N7 -179°; C6-N7-C8-C9 -146°; C10-C11-O12-C13 1° | 0.06 |
| 3 | C1-O2-C3-C4 70°; O2-C3-C4-C5 -125°; C4-C5-C6-N7 180°; C6-N7-C8-C9 -144°; C10-C11-O12-C13 1° | 0.07 |
| 4 | C1-O2-C3-C4 -178°; O2-C3-C4-C5 -129°; C4-C5-C6-N7 180°; C6-N7-C8-C9 146°; C10-C11-O12-C13 1° | 0.99 |
| 5 | C1-O2-C3-C4 -81°; O2-C3-C4-C5 -9°; C4-C5-C6-N7 -179°; C6-N7-C8-C9 -37°; C10-C11-O12-C13 -179° | 1.97 |

**COC/C=C/C=N\c1ccc(OC)cc1**

| conformer | shape | energy above the lowest (kJ/mol) |
| --- | --- | --- |
| 1 | C1-O2-C3-C4 -180°; O2-C3-C4-C5 0°; C4-C5-C6-N7 -180°; C6-N7-C8-C9 -92°; C10-C11-O12-C13 0° | 0.00 |
| 2 | C1-O2-C3-C4 -71°; O2-C3-C4-C5 124°; C4-C5-C6-N7 180°; C6-N7-C8-C9 -89°; C10-C11-O12-C13 -179° | 1.30 |
| 3 | C1-O2-C3-C4 82°; O2-C3-C4-C5 6°; C4-C5-C6-N7 175°; C6-N7-C8-C9 -97°; C10-C11-O12-C13 -179° | 1.53 |
| 4 | C1-O2-C3-C4 177°; O2-C3-C4-C5 131°; C4-C5-C6-N7 -179°; C6-N7-C8-C9 -83°; C10-C11-O12-C13 -179° | 2.02 |
| 5 | C1-O2-C3-C4 178°; O2-C3-C4-C5 131°; C4-C5-C6-N7 -179°; C6-N7-C8-C9 -90°; C10-C11-O12-C13 -1° | 2.08 |

**COC/C=C\C=N/c1ccc(OC)cc1**

| conformer | shape | energy above the lowest (kJ/mol) |
| --- | --- | --- |
| 1 | C1-O2-C3-C4 72°; O2-C3-C4-C5 -121°; C4-C5-C6-N7 -173°; C6-N7-C8-C9 -128°; C10-C11-O12-C13 -1° | 0.00 |
| 2 | C1-O2-C3-C4 -178°; O2-C3-C4-C5 -166°; C4-C5-C6-N7 176°; C6-N7-C8-C9 128°; C10-C11-O12-C13 1° | 0.99 |
| 3 | C1-O2-C3-C4 -73°; O2-C3-C4-C5 121°; C4-C5-C6-N7 180°; C6-N7-C8-C9 -90°; C10-C11-O12-C13 0° | 2.20 |

**COC/C=C\C=N\c1ccc(OC)cc1**

| conformer | shape | energy above the lowest (kJ/mol) |
| --- | --- | --- |
| 1 | C1-O2-C3-C4 72°; O2-C3-C4-C5 -126°; C4-C5-C6-N7 -179°; C6-N7-C8-C9 -145°; C10-C11-O12-C13 0° | 0.00 |
| 2 | C1-O2-C3-C4 -180°; O2-C3-C4-C5 2°; C4-C5-C6-N7 -179°; C6-N7-C8-C9 -38°; C10-C11-O12-C13 1° | 1.48 |
| 3 | C1-O2-C3-C4 -72°; O2-C3-C4-C5 -23°; C4-C5-C6-N7 178°; C6-N7-C8-C9 -35°; C10-C11-O12-C13 -179° | 1.98 |
| 4 | C1-O2-C3-C4 -179°; O2-C3-C4-C5 65°; C4-C5-C6-N7 179°; C6-N7-C8-C9 -145°; C10-C11-O12-C13 1° | 4.20 |